Enthalpies of isomers, computed (isolated molecules, 298.15 K):

C3H9NO3 (±1.4 kJ/mol):

isomer: relative enthalpy (kJ/mol)
NCOCOCO: 72
COC(O)(O)CN: 2
NC[C@@H](O)C(O)O: 0

C6H11FOSi (±0.8 kJ/mol):

C=CO[C@@H]([SiH3])/C=C\CF: 3
C=CO[C@@H]([SiH3])/C=C/CF: 0

C6H10N2O (±0.8 kJ/mol):

C=CC[N@@]1C[C@H]1C(N)=O: 14
C=CC[N@@]1C[C@@H]1C(N)=O: 0

C9H16OSi (±0.9 kJ/mol):

CC#C/C=C(/O)C[Si](C)(C)C: 10
CC#C/C=C(\O)C[Si](C)(C)C: 0

C8H7ClO3 (±2 kJ/mol):

O=C(Cc1ccc(Cl)cc1)OO: 259
O=C(CCl)CC(=O)c1ccco1: 145
O=C(/C=C/c1ccco1)OCCl: 144
O=C(/C=C(\O)c1ccco1)CCl: 132
O=C(Cl)CCC(=O)c1ccco1: 103
O=C(OCCl)c1cccc(O)c1: 37
O=C(OCO)c1cccc(Cl)c1: 25
O=C(O)OCc1ccc(Cl)cc1: 0

C13H20N6O5 (±4 kJ/mol):

CCO/C(=C(\OC)n1nc(CCO)nc1CO)c1n[nH]c(OC)n1: 190
O=C(Nc1cnc(C(=O)O)c(NO)n1)N[C@@H]1CCCC[C@H](NO)C1: 103
CC[C@@H]1O[C@@]2(O)NCCC[C@@]2(C(=O)Nc2nn[nH]n2)[C@H]1C(=O)OC: 0

C5H12N2O2 (±0.8 kJ/mol):

CO/C(CN(C)C)=N\O: 10
CO/C(CN(C)C)=N/O: 0

C15H19BN2O5 (±1.4 kJ/mol):

C#C[C@@H]1C[C@@H](Oc2ccccn2)[C@@H](B(O)O)[C@H]1CCOC(N)=O: 41
C#C[C@@H]1C[C@H](Oc2ccccn2)[C@@H](B(O)O)[C@@H]1CCOC(N)=O: 15
C#C[C@@H]1C[C@H](Oc2ccccn2)[C@@H](B(O)O)[C@H]1CCOC(N)=O: 7
C#C[C@@H]1C[C@@H](Oc2ccccn2)[C@H](B(O)O)[C@H]1CCOC(N)=O: 0